Reaction enthalpies from bond strengths, computed (isolated molecules, 298.15 K, bond dissociation enthalpies in kJ/mol, from a machine-learned potential, ±2 kJ/mol)

CP(C)CC(=O)SCCC(=O)O + ClCl → O=C(O)Cl + CP(C)CC(=O)SCCCl
Broken: C-C in CP(C)CC(=O)SCCC(=O)O 386.0, Cl-Cl in ClCl 242.0
Formed: C-Cl in O=C(O)Cl 352.0, C-Cl in CP(C)CC(=O)SCCCl 351.8
ΔH = 628.0 - 703.8 = -75.8 kJ/mol

CS(=O)(=O)CCC(Cl)c1ccccc1 + F → Fc1ccccc1 + CS(=O)(=O)CCCCl
Broken: C-C in CS(=O)(=O)CCC(Cl)c1ccccc1 424.5, F-H in F 570.3
Formed: C-F in Fc1ccccc1 529.5, C-H in CS(=O)(=O)CCCCl 410.6
ΔH = 994.8 - 940.1 = 54.7 kJ/mol